Calculated conformers (isolated molecules, atoms numbered as in the SMILES, hydrogens last, from a machine-learned potential, ±0.4 kJ/mol)

C#CC/C=C/CO[C@H](C)C=C

conformer	shape	energy above the lowest (kJ/mol)
1	C2-C3-C4-C5 0°; C4-C5-C6-O7 -123°; C5-C6-O7-C8 69°; C6-O7-C8-C9 -171°; O7-C8-C10-C11 -123°	0.00
2	C2-C3-C4-C5 0°; C4-C5-C6-O7 0°; C5-C6-O7-C8 179°; C6-O7-C8-C9 -169°; O7-C8-C10-C11 -123°	0.75
3	C2-C3-C4-C5 0°; C4-C5-C6-O7 8°; C5-C6-O7-C8 82°; C6-O7-C8-C9 -164°; O7-C8-C10-C11 -120°	1.89
4	C2-C3-C4-C5 2°; C4-C5-C6-O7 126°; C5-C6-O7-C8 174°; C6-O7-C8-C9 -169°; O7-C8-C10-C11 -121°	2.94
5	C2-C3-C4-C5 1°; C4-C5-C6-O7 -122°; C5-C6-O7-C8 -175°; C6-O7-C8-C9 -167°; O7-C8-C10-C11 -121°	3.33

C#CC/C=C\CO[C@H](C)C=C

conformer	shape	energy above the lowest (kJ/mol)
1	C2-C3-C4-C5 -120°; C4-C5-C6-O7 -122°; C5-C6-O7-C8 72°; C6-O7-C8-C9 -170°; O7-C8-C10-C11 -126°	0.00
2	C2-C3-C4-C5 119°; C4-C5-C6-O7 -106°; C5-C6-O7-C8 70°; C6-O7-C8-C9 -163°; O7-C8-C10-C11 14°	0.82
3	C2-C3-C4-C5 -113°; C4-C5-C6-O7 44°; C5-C6-O7-C8 64°; C6-O7-C8-C9 -175°; O7-C8-C10-C11 -122°	1.23
4	C2-C3-C4-C5 114°; C4-C5-C6-O7 128°; C5-C6-O7-C8 176°; C6-O7-C8-C9 -168°; O7-C8-C10-C11 -119°	3.69
5	C2-C3-C4-C5 133°; C4-C5-C6-O7 -134°; C5-C6-O7-C8 178°; C6-O7-C8-C9 -169°; O7-C8-C10-C11 -122°	4.47

C#CC/C=C/CO[C@H](C=C)B(O)O

conformer	shape	energy above the lowest (kJ/mol)
1	C2-C3-C4-C5 1°; C4-C5-C6-O7 121°; C5-C6-O7-C8 -72°; C6-O7-C8-C9 -79°; O7-C8-C9-C10 -10°; hydrogen bond O13-H···O7 2.11 Å	0.00
2	C2-C3-C4-C5 -121°; C4-C5-C6-O7 -8°; C5-C6-O7-C8 -79°; C6-O7-C8-C9 -70°; O7-C8-C9-C10 135°; hydrogen bond O12-H···O7 2.13 Å	10.51
3	C2-C3-C4-C5 -123°; C4-C5-C6-O7 -5°; C5-C6-O7-C8 179°; C6-O7-C8-C9 -71°; O7-C8-C9-C10 137°; hydrogen bond O13-H···O7 2.16 Å	11.60
4	C2-C3-C4-C5 -126°; C4-C5-C6-O7 -124°; C5-C6-O7-C8 -175°; C6-O7-C8-C9 -156°; O7-C8-C9-C10 -3°; hydrogen bond O12-H···O7 2.24 Å	13.53

C#CC/C=C/CO[C@H](C=C)CC#C

conformer	shape	energy above the lowest (kJ/mol)
1	C2-C3-C4-C5 -122°; C4-C5-C6-O7 -10°; C5-C6-O7-C8 -80°; C6-O7-C8-C9 -72°; O7-C8-C9-C10 122°	0.00
2	C2-C3-C4-C5 -125°; C4-C5-C6-O7 121°; C5-C6-O7-C8 177°; C6-O7-C8-C9 -71°; O7-C8-C9-C10 124°	1.29
3	C2-C3-C4-C5 -1°; C4-C5-C6-O7 -127°; C5-C6-O7-C8 -177°; C6-O7-C8-C9 -75°; O7-C8-C9-C10 121°	1.49
4	C2-C3-C4-C5 122°; C4-C5-C6-O7 -127°; C5-C6-O7-C8 -174°; C6-O7-C8-C9 -75°; O7-C8-C9-C10 121°	2.77
5	C2-C3-C4-C5 120°; C4-C5-C6-O7 -3°; C5-C6-O7-C8 167°; C6-O7-C8-C9 -83°; O7-C8-C9-C10 -10°	2.80

C#CC/C=C\CO[C@H](C=C)CC#C

conformer	shape	energy above the lowest (kJ/mol)
1	C2-C3-C4-C5 -116°; C4-C5-C6-O7 108°; C5-C6-O7-C8 -69°; C6-O7-C8-C9 -79°; O7-C8-C9-C10 -13°	0.00
2	C2-C3-C4-C5 134°; C4-C5-C6-O7 62°; C5-C6-O7-C8 180°; C6-O7-C8-C9 -85°; O7-C8-C9-C10 -11°	2.37
3	C2-C3-C4-C5 -111°; C4-C5-C6-O7 -126°; C5-C6-O7-C8 175°; C6-O7-C8-C9 -80°; O7-C8-C9-C10 -10°	2.86
4	C2-C3-C4-C5 -132°; C4-C5-C6-O7 -61°; C5-C6-O7-C8 -71°; C6-O7-C8-C9 -80°; O7-C8-C9-C10 -13°	3.32
5	C2-C3-C4-C5 -110°; C4-C5-C6-O7 -126°; C5-C6-O7-C8 173°; C6-O7-C8-C9 -84°; O7-C8-C9-C10 -10°	4.72

C#CC/C=C/CO[C@H](C=C)CC=C

conformer	shape	energy above the lowest (kJ/mol)
1	C2-C3-C4-C5 -123°; C4-C5-C6-O7 -8°; C5-C6-O7-C8 -79°; C6-O7-C8-C9 -70°; O7-C8-C9-C10 123°	0.00
2	C2-C3-C4-C5 -1°; C4-C5-C6-O7 -3°; C5-C6-O7-C8 172°; C6-O7-C8-C9 -80°; O7-C8-C9-C10 -11°	1.39
3	C2-C3-C4-C5 -124°; C4-C5-C6-O7 120°; C5-C6-O7-C8 174°; C6-O7-C8-C9 -74°; O7-C8-C9-C10 122°	1.55
4	C2-C3-C4-C5 -1°; C4-C5-C6-O7 -10°; C5-C6-O7-C8 -87°; C6-O7-C8-C9 -78°; O7-C8-C9-C10 -12°	1.72
5	C2-C3-C4-C5 -127°; C4-C5-C6-O7 -127°; C5-C6-O7-C8 -175°; C6-O7-C8-C9 -71°; O7-C8-C9-C10 122°	1.80